# Conformers, computed (gas phase, atoms numbered as in the SMILES, hydrogens last, ±0.4 kJ/mol)

## O=CN(C(=O)c1cccnc1)[C@]12CCCN[C@@H]1CCNC2

conformer: shape, relative energy (kJ/mol)
1: O1-C2-N3-C4 3°; C2-N3-C4-O5 -133°; N3-C4-C6-C7 -153°; C2-N3-C12-C13 85°; N3 on C12 axial; C21 on C12 equatorial; C18 on C17 equatorial; N3 on C12 axial; C13 on C12 equatorial; N16 on C17 equatorial, 0.0
2: O1-C2-N3-C4 -24°; C2-N3-C4-O5 154°; N3-C4-C6-C7 150°; C2-N3-C12-C13 129°; N3 on C12 axial; C21 on C12 equatorial; C18 on C17 equatorial; N3 on C12 axial; C13 on C12 equatorial; N16 on C17 equatorial, 10.7
3: O1-C2-N3-C4 -23°; C2-N3-C4-O5 154°; N3-C4-C6-C7 -37°; C2-N3-C12-C13 129°; N3 on C12 axial; C21 on C12 equatorial; C18 on C17 equatorial; N3 on C12 axial; C13 on C12 equatorial; N16 on C17 equatorial, 12.9
4: O1-C2-N3-C4 -171°; C2-N3-C4-O5 50°; N3-C4-C6-C7 -158°; C2-N3-C12-C13 -60°; N3 on C12 axial; C21 on C12 equatorial; C18 on C17 equatorial; N3 on C12 axial; C13 on C12 equatorial; N16 on C17 equatorial, 14.2
5: O1-C2-N3-C4 164°; C2-N3-C4-O5 -122°; N3-C4-C6-C7 -152°; C2-N3-C12-C13 -51°; N3 on C12 axial; C21 on C12 equatorial; C18 on C17 equatorial; N3 on C12 axial; C13 on C12 equatorial; N16 on C17 equatorial, 14.5

## O=CN([C@H]1CCCNC1)[C@H]1CCSCN1

1: O1-C2-N3-C4 4°; C2-N3-C4-C5 -65°; C2-N3-C10-C11 122°; N3 on C4 equatorial; N3 on C10 equatorial, 0.0
2: O1-C2-N3-C4 -2°; C2-N3-C4-C5 -60°; C2-N3-C10-C11 -18°; N3 on C4 equatorial; N3 on C10 equatorial, 4.4
3: O1-C2-N3-C4 -5°; C2-N3-C4-C5 124°; C2-N3-C10-C11 -58°; N3 on C4 equatorial; N3 on C10 equatorial, 5.9
4: O1-C2-N3-C4 169°; C2-N3-C4-C5 -67°; C2-N3-C10-C11 -70°; N3 on C4 equatorial; N3 on C10 equatorial; hydrogen bond N15-H···O1 2.23 Å, 6.3
5: O1-C2-N3-C4 -179°; C2-N3-C4-C5 -60°; C2-N3-C10-C11 113°; N3 on C4 equatorial; N3 on C10 equatorial, 7.4

## O=CN([C@H]1CCCNC1)[C@@H]1CCSCN1

1: O1-C2-N3-C4 -179°; C2-N3-C4-C5 -59°; C2-N3-C10-C11 -117°; N3 on C4 equatorial; N3 on C10 equatorial, 0.0
2: O1-C2-N3-C4 0°; C2-N3-C4-C5 120°; C2-N3-C10-C11 65°; N3 on C4 equatorial; N3 on C10 equatorial, 5.3
3: O1-C2-N3-C4 170°; C2-N3-C4-C5 115°; C2-N3-C10-C11 -148°; N3 on C4 equatorial; N3 on C10 equatorial, 7.6
4: O1-C2-N3-C4 -177°; C2-N3-C4-C5 131°; C2-N3-C10-C11 -91°; N3 on C4 equatorial; N3 on C10 equatorial, 9.8
5: O1-C2-N3-C4 -5°; C2-N3-C4-C5 -60°; C2-N3-C10-C11 68°; N3 on C4 equatorial; N3 on C10 equatorial, 10.1